## Computed isomers (gas phase, 298.15 K)

### C9H16O (±0.2 kcal/mol)

{"isomer": "CO[C@]12CCCCC[C@H]1C2", "enthalpy_above_the_lowest_of_these_kcal_per_mol": 0.0}
{"isomer": "CO[C@]12CCCCC[C@@H]1C2", "enthalpy_above_the_lowest_of_these_kcal_per_mol": 12.2}

### C7H13O2P (±0.2 kcal/mol)

{"isomer": "CC(=O)C[C@H]1O[C@@H]1P(C)C", "enthalpy_above_the_lowest_of_these_kcal_per_mol": 0.5}
{"isomer": "CC(=O)C[C@H]1O[C@H]1P(C)C", "enthalpy_above_the_lowest_of_these_kcal_per_mol": 0.0}

### C9H21NSi (±0.2 kcal/mol)

{"isomer": "CC(C)(C)[N@]1C[C@@H]1[Si](C)(C)C", "enthalpy_above_the_lowest_of_these_kcal_per_mol": 6.3}
{"isomer": "CC(C)(C)[N@]1C[C@H]1[Si](C)(C)C", "enthalpy_above_the_lowest_of_these_kcal_per_mol": 0.0}

### C14H16N3O2P (±0.3 kcal/mol)

{"isomer": "C#Cc1cnc2c(n1)CC[C@H](C(N)=O)[C@@]2(C=O)P(C)C", "enthalpy_above_the_lowest_of_these_kcal_per_mol": 0.0}
{"isomer": "C#Cc1cnc2c(n1)CC[C@H](C(N)=O)[C@]2(C=O)P(C)C", "enthalpy_above_the_lowest_of_these_kcal_per_mol": 1.7}

### C3H6N2O2 (±0.17 kcal/mol)

{"isomer": "N/N=C/CC(=O)O", "enthalpy_above_the_lowest_of_these_kcal_per_mol": 0.2}
{"isomer": "N/N=C\\CC(=O)O", "enthalpy_above_the_lowest_of_these_kcal_per_mol": 0.0}

### C4H2F3N3O2 (±0.5 kcal/mol)

{"isomer": "O=C(O)c1n[nH]c(C(F)(F)F)n1", "enthalpy_above_the_lowest_of_these_kcal_per_mol": 0.0}
{"isomer": "O=C(OC(F)(F)F)c1nnc[nH]1", "enthalpy_above_the_lowest_of_these_kcal_per_mol": 7.1}
{"isomer": "Oc1ncnnc1OC(F)(F)F", "enthalpy_above_the_lowest_of_these_kcal_per_mol": 24.6}

### C9H12F3NOSi (±0.7 kcal/mol)

{"isomer": "N[C@](O)(C[SiH3])c1ccc(C(F)(F)F)cc1", "enthalpy_above_the_lowest_of_these_kcal_per_mol": 15.3}
{"isomer": "N[C@](O)([SiH3])Cc1ccc(C(F)(F)F)cc1", "enthalpy_above_the_lowest_of_these_kcal_per_mol": 20.9}
{"isomer": "NC[SiH2]OCc1ccc(C(F)(F)F)cc1", "enthalpy_above_the_lowest_of_these_kcal_per_mol": 0.0}

### C6H8BrNO3 (±0.2 kcal/mol)

{"isomer": "CC(=O)C/C=N/OC(=O)CBr", "enthalpy_above_the_lowest_of_these_kcal_per_mol": 0.5}
{"isomer": "CC(=O)C/C=N\\OC(=O)CBr", "enthalpy_above_the_lowest_of_these_kcal_per_mol": 0.0}